Calculated electron affinities of radicals (isolated molecules, 298.15 K, from a machine-learned potential, ±2 kJ/mol):

radical,anion,electron affinity (kJ/mol)
[C]#CN1CCN(C(C)C)CC1,[C-]#CN1CCN(C(C)C)CC1,190.4
[C]#CN1CCN(C(N)=O)CC1,[C-]#CN1CCN(C(N)=O)CC1,213.6
C#CN1CCN(C([NH])=O)CC1,C#CN1CCN(C([NH-])=O)CC1,278.8
[C]#CN1CCN(CC)CC1,[C-]#CN1CCN(CC)CC1,190.9
[C]#CN1CCN(CN)CC1,[C-]#CN1CCN(CN)CC1,195.8
C#CN1CCN(C[NH])CC1,C#CN1CCN(C[NH-])CC1,123.7